Computed vibrations (isolated molecules, harmonic):

C[Si](C)(C)C[Si@@](C)(CCl)c1ccccc1, C12H21ClSi2:

Harmonic vibrations (cm^-1): 23, 28, 48, 53, 65, 84, 122, 132, 150, 153, 161, 168, 180, 193, 207, 209, 217, 226, 233, 236, 287, 325, 396, 401, 473, 575, 606, 626, 629, 665, 675, 679, 698, 701, 708, 712, 730, 749, 759, 770, 777, 810, 814, 837, 861, 863, 871, 882, 935, 993, 1007, 1011, 1014, 1049, 1070, 1095, 1125, 1139, 1175, 1199, 1209, 1285, 1287, 1290, 1294, 1299, 1357, 1396, 1442, 1457, 1458, 1459, 1463, 1466, 1467, 1470, 1475, 1479, 1522, 1615, 1638, 3007, 3022, 3024, 3025, 3035, 3061, 3068, 3104, 3105, 3107, 3108, 3109, 3116, 3116, 3128, 3130, 3153, 3166, 3182, 3193, 3204
Zero-point energy: 185.2 kcal/mol
Entropy at 298.15 K (vibrations below 60 cm^-1 counted as 60): 617.3 J/(mol K)
Rotational constants (GHz): 0.419, 0.362, 0.243

C[Si](C)(C)Cc1[nH]c(S(N)(=O)=O)nc1F, C7H14FN3O2SSi:

Harmonic vibrations (cm^-1): 17, 27, 33, 56, 102, 121, 148, 157, 159, 166, 180, 208, 210, 219, 254, 268, 273, 306, 330, 356, 424, 458, 502, 555, 583, 592, 602, 639, 666, 672, 679, 697, 700, 709, 715, 717, 779, 808, 819, 867, 876, 879, 897, 1012, 1092, 1099, 1172, 1190, 1217, 1236, 1291, 1293, 1300, 1340, 1410, 1430, 1452, 1458, 1459, 1461, 1471, 1473, 1477, 1487, 1515, 1597, 1647, 3024, 3028, 3029, 3034, 3090, 3105, 3111, 3112, 3112, 3114, 3114, 3532, 3638, 3648
Zero-point energy: 138.2 kcal/mol
Entropy at 298.15 K (vibrations below 60 cm^-1 counted as 60): 570.2 J/(mol K)
Rotational constants (GHz): 0.927, 0.254, 0.226

C[Si](C)(C)Cc1c(N)cccc1O, C10H17NOSi:

Harmonic vibrations (cm^-1): 30, 61, 87, 151, 153, 163, 166, 180, 212, 222, 225, 238, 239, 276, 316, 347, 368, 371, 494, 502, 538, 545, 600, 605, 666, 674, 677, 683, 701, 709, 725, 727, 772, 802, 815, 843, 851, 866, 869, 882, 961, 989, 1080, 1126, 1160, 1175, 1196, 1232, 1254, 1284, 1288, 1294, 1322, 1340, 1365, 1455, 1459, 1459, 1462, 1470, 1476, 1478, 1508, 1544, 1643, 1655, 1676, 3018, 3025, 3028, 3029, 3085, 3097, 3106, 3108, 3109, 3110, 3121, 3170, 3176, 3203, 3565, 3664, 3844
Zero-point energy: 157.5 kcal/mol
Entropy at 298.15 K (vibrations below 60 cm^-1 counted as 60): 512.3 J/(mol K)
Rotational constants (GHz): 1.095, 0.520, 0.414